Conformers of C#CN(NC1CCN(/C=N\C2CCCCCC2)CC1)C(N)=O (calculated, isolated molecules, atoms numbered as in the SMILES, hydrogens last, machine-learned potential, ±0.1 kcal/mol)

conformer	shape	ΔE (kcal/mol)
1	C2-N3-N4-C5 61°; N3-N4-C5-C6 -172°; C7-N8-C9-N10 176°; C9-N10-C11-C12 101°; C2-N3-C20-N21 -177°	0.00
2	C2-N3-N4-C5 108°; N3-N4-C5-C6 168°; C7-N8-C9-N10 34°; C9-N10-C11-C12 63°; C2-N3-C20-N21 -9°	1.49
3	C2-N3-N4-C5 85°; N3-N4-C5-C6 67°; C7-N8-C9-N10 173°; C9-N10-C11-C12 105°; C2-N3-C20-N21 168°	2.53
4	C2-N3-N4-C5 -85°; N3-N4-C5-C6 -67°; C7-N8-C9-N10 166°; C9-N10-C11-C12 114°; C2-N3-C20-N21 -168°	2.91
5	C2-N3-N4-C5 108°; N3-N4-C5-C6 -75°; C7-N8-C9-N10 22°; C9-N10-C11-C12 80°; C2-N3-C20-N21 -10°	3.81